# Electron affinities of radicals (calculated, isolated molecules, 298.15 K, ±0.4 kcal/mol)

| radical | anion | electron affinity (kcal/mol) |
| --- | --- | --- |
| C[C](N)C#N | C[C-](N)C#N | 18.5 |
| CC([NH])C#N | CC([NH-])C#N | 37.9 |